Computed positions (bohr), relaxed molecules. Atoms in no particular order

C1: at (-3.412, 1.078, -2.811)
C2: at (0.716, 0.783, -0.580)
H3: at (-3.761, 2.876, -1.904)
C4: at (0.942, 2.889, 0.837)
H5: at (-6.945, 1.065, -4.852)
H6: at (5.088, 3.349, 1.485)
H7: at (0.865, -1.828, 4.938)
H8: at (3.191, -2.071, 1.298)
H9: at (-0.201, 4.552, 1.145)
C10: at (-4.710, -2.219, -5.587)
C11: at (-1.162, -0.223, -2.316)
C12: at (-5.198, 0.090, -4.449)
C13: at (-0.739, -2.540, -3.502)
C14: at (0.904, -0.063, 5.988)
H15: at (-2.216, -5.352, -6.078)
H16: at (0.995, -3.559, -3.132)
S17: at (3.652, 1.674, 5.215)
C18: at (-2.512, -3.559, -5.150)
C19: at (3.241, -0.299, 0.248)
C20: at (3.476, 2.128, 1.890)
O21: at (5.806, 0.110, 5.733)
F22: at (-6.439, -3.184, -7.169)
H23: at (1.073, -0.446, 8.001)
O24: at (3.433, 4.116, 6.373)
H25: at (4.674, -0.434, -1.223)
H26: at (-0.759, 1.075, 5.609)

Bonds of each atom but hydrogen, with their lengths:
C1: H3 2.044, C11 2.646, C12 2.617
C2: C4 2.548, C11 2.748, C19 2.869
C4: C2 2.548, H9 2.041, C20 2.848
C10: C12 2.620, C18 2.611, F22 2.534
C11: C1 2.646, C2 2.748, C13 2.637
C12: C1 2.617, H5 2.041, C10 2.620
C13: C11 2.637, H16 2.045, C18 2.626
C14: H7 2.054, S17 3.342, H23 2.056, H26 2.050
S17: C14 3.342, C20 3.360, O21 2.712, O24 2.712
C18: C10 2.611, C13 2.626, H15 2.041
C19: C2 2.869, H8 2.060, C20 2.940, H25 2.058
C20: C4 2.848, H6 2.062, S17 3.360, C19 2.940
O21: S17 2.712
F22: C10 2.534
O24: S17 2.712

Double bonds: C2=C4, S17=O21, S17=O24
Aromatic bonds: C1:C11, C1:C12, C10:C12, C10:C18, C11:C13, C13:C18

SMILES: CS(=O)(=O)[C@@H]1C=C(c2ccc(F)cc2)C1

Atoms in the order of the SMILES: C14, S17, O21, O24, C20, C4, C2, C11, C1, C12, C10, F22, C18, C13, C19

---

C1: at (1.119, -2.700, 1.233)
C2: at (-3.414, -0.683, -5.924)
H3: at (-2.474, 3.246, -2.956)
H4: at (2.609, 4.822, 0.715)
C5: at (-1.354, 1.599, -2.462)
H6: at (-2.002, -4.743, 2.634)
C7: at (0.634, 4.254, 0.896)
H8: at (-4.598, 0.932, -6.337)
C9: at (-0.033, 3.996, 3.693)
H10: at (1.129, 2.557, 4.600)
C11: at (-1.722, -0.615, -4.045)
C12: at (0.283, 1.824, -0.532)
H13: at (-2.008, 3.461, 3.931)
H14: at (4.045, -5.149, -0.098)
C15: at (3.081, -4.690, 1.663)
H16: at (-0.521, 5.717, 0.020)
H17: at (2.230, -6.396, 2.433)
H18: at (-0.564, -2.261, -3.682)
H19: at (-3.642, -2.342, -7.088)
H20: at (4.527, -4.004, 2.957)
H21: at (-2.682, -1.507, 1.488)
O22: at (4.334, 0.149, 0.137)
H23: at (0.278, 5.773, 4.680)
C24: at (2.067, -0.245, 0.232)
C25: at (-1.325, -2.996, 1.815)

Bonds of each atom but hydrogen, with their lengths:
C1: C15 2.827, C24 2.816, C25 2.530
C2: H8 2.045, C11 2.529, H19 2.039
C5: H3 2.052, C11 2.746, C12 2.541
C7: H4 2.063, C9 2.887, C12 2.840, H16 2.060
C9: C7 2.887, H10 2.060, H13 2.060, H23 2.056
C11: C2 2.529, C5 2.746, H18 2.045
C12: C5 2.541, C7 2.840, C24 2.837
C15: C1 2.827, H14 2.059, H17 2.056, H20 2.058
O22: C24 2.303
C24: C1 2.816, C12 2.837, O22 2.303
C25: C1 2.530, H6 2.045, H21 2.041

Double bonds: C1=C25, C2=C11, C5=C12, O22=C24

C5=C12 Z: C11 and C24 on the same side

SMILES: C=C/C=C(/CC)C(=O)C(=C)C

Atoms in the order of the SMILES: C2, C11, C5, C12, C7, C9, C24, O22, C1, C25, C15

---

H1: at (-8.892, 2.353, -2.330)
C2: at (0.424, 0.342, -1.923)
N3: at (-7.341, 5.786, -1.379)
H4: at (2.704, -2.395, -3.721)
O5: at (6.533, -5.483, -1.978)
C6: at (2.113, -1.550, -1.957)
C7: at (5.936, -6.422, 2.836)
C8: at (-2.928, 3.107, -0.161)
H9: at (-1.433, 6.746, 0.819)
H10: at (7.377, -5.022, 3.246)
S11: at (4.576, -5.766, -0.127)
H12: at (4.470, -6.431, 4.269)
C13: at (-3.043, 5.710, 0.120)
H14: at (-0.291, 1.022, -3.718)
C15: at (3.202, -2.628, 0.343)
O16: at (3.272, -1.686, 2.429)
C17: at (-7.206, 3.277, -1.635)
C18: at (-0.580, 1.617, 0.438)
H19: at (-5.091, -0.162, -1.304)
C20: at (-5.276, 6.947, -0.512)
O21: at (1.252, 3.247, 1.494)
H22: at (-5.411, 8.978, -0.312)
H23: at (-1.080, 0.145, 1.805)
H24: at (2.499, 2.163, 2.256)
O25: at (2.512, -7.463, -0.563)
C26: at (-5.070, 1.868, -1.059)
H27: at (6.770, -8.290, 2.628)

Bonds of each atom but hydrogen, with their lengths:
C2: C6 2.536, H14 2.048, C18 2.865
N3: C17 2.526, C20 2.523
O5: S11 2.709
C6: C2 2.536, H4 2.043, C15 2.764
C7: H10 2.051, S11 3.326, H12 2.050, H27 2.056
C8: C13 2.621, C18 2.845, C26 2.632
S11: O5 2.709, C7 3.326, C15 3.458, O25 2.707
C13: C8 2.621, H9 2.038, C20 2.630
C15: C6 2.764, S11 3.458, O16 2.290
O16: C15 2.290
C17: H1 2.044, N3 2.526, C26 2.623
C18: C2 2.865, C8 2.845, O21 2.670, H23 2.070
C20: N3 2.523, C13 2.630, H22 2.045
O21: C18 2.670, H24 1.820
O25: S11 2.707
C26: C8 2.632, C17 2.623, H19 2.045

Double bonds: C2=C6, O5=S11, S11=O25, C15=O16
Aromatic bonds: N3:C17, N3:C20, C8:C13, C8:C26, C13:C20, C17:C26

C18 [C@@H]: H23, O21, C8 clockwise seen from C2
C6=C2 Z: C15 and C18 on the same side

SMILES: CS(=O)(=O)C(=O)/C=C\[C@@H](O)c1ccncc1

Atoms in the order of the SMILES: C7, S11, O5, O25, C15, O16, C6, C2, C18, O21, C8, C26, C17, N3, C20, C13

---

F1: at (1.256, 3.756, -6.791)
H2: at (-3.885, -3.917, 4.113)
F3: at (-2.150, 4.984, -4.925)
C4: at (0.016, -0.359, 0.366)
C5: at (0.306, 4.487, -4.571)
H6: at (-4.722, -1.523, 1.712)
N7: at (2.929, 1.788, -1.907)
C8: at (-3.277, -2.561, 2.714)
C9: at (0.622, 2.521, -2.576)
H10: at (3.988, -0.804, 0.688)
N11: at (2.502, 0.049, -0.126)
H12: at (-3.285, 1.497, -1.411)
F13: at (1.436, 6.657, -3.958)
H14: at (0.360, -4.927, 4.991)
H15: at (2.362, -4.726, 2.337)
C16: at (1.200, -3.629, 3.641)
C17: at (-1.277, 1.258, -1.233)
C18: at (-0.819, -2.194, 2.257)
H19: at (2.444, -2.351, 4.676)

Bonds of each atom but hydrogen, with their lengths:
F1: C5 2.523
F3: C5 2.531
C4: N11 2.567, C17 2.616, C18 2.764
C5: F1 2.523, F3 2.531, C9 2.819, F13 2.522
N7: C9 2.511, N11 2.526
C8: H2 2.041, H6 2.042, C18 2.527
C9: C5 2.819, N7 2.511, C17 2.647
N11: C4 2.567, N7 2.526, H10 1.897
F13: C5 2.522
C16: H14 2.053, H15 2.063, C18 2.837, H19 2.062
C17: C4 2.616, C9 2.647, H12 2.030
C18: C4 2.764, C8 2.527, C16 2.837

Double bond: C8=C18
Aromatic bonds: C4:N11, C4:C17, N7:C9, N7:N11, C9:C17

SMILES: C=C(C)c1cc(C(F)(F)F)n[nH]1

Atoms in the order of the SMILES: C8, C18, C16, C4, C17, C9, C5, F3, F1, F13, N7, N11

---

C1: at (0.996, 0.950, -4.794)
H2: at (-2.541, -2.529, -0.775)
C3: at (-6.199, 0.951, 4.395)
H4: at (4.296, -4.813, 4.728)
C5: at (3.949, 0.521, 1.312)
C6: at (3.836, -3.037, 3.845)
H7: at (1.114, 2.830, -5.596)
O8: at (-3.694, 1.944, 4.350)
C9: at (2.815, -0.833, -5.435)
C10: at (5.147, -1.777, 2.019)
H11: at (-6.278, -0.839, 3.387)
H12: at (4.332, -0.374, -6.722)
C13: at (-0.943, 0.372, -3.109)
Cl14: at (4.982, -5.443, -5.082)
H15: at (0.597, 4.228, 0.632)
C16: at (0.007, 3.178, 2.299)
H17: at (-7.508, 2.264, 3.511)
C18: at (-2.708, 2.351, 2.037)
C19: at (-2.850, 2.375, -2.390)
H20: at (6.878, -2.468, 1.191)
C21: at (0.744, -3.861, -2.717)
H22: at (-4.370, 2.396, -3.781)
H23: at (4.650, 1.780, -0.135)
S24: at (1.157, -1.439, 4.718)
N25: at (-4.013, 1.967, 0.066)
H26: at (-1.935, 4.228, -2.499)
C27: at (-1.059, -2.057, -2.100)
C28: at (2.679, -3.226, -4.369)
H29: at (-6.647, 0.692, 6.378)
C30: at (1.762, 0.967, 2.609)
H31: at (0.124, 4.433, 3.929)
H32: at (0.680, -5.730, -1.899)

Bonds of each atom but hydrogen, with their lengths:
C1: H7 2.047, C9 2.627, C13 2.633
C3: O8 2.695, H11 2.056, H17 2.054, H29 2.049
C5: C10 2.686, H23 2.042, C30 2.581
C6: H4 2.036, C10 2.577, S24 3.239
O8: C3 2.695, C18 2.547
C9: C1 2.627, H12 2.042, C28 2.623
C10: C5 2.686, C6 2.577, H20 2.039
C13: C1 2.633, C19 2.858, C27 2.633
Cl14: C28 3.275
C16: H15 2.057, C18 2.850, C30 2.840, H31 2.060
C18: O8 2.547, C16 2.850, N25 2.395
C19: C13 2.858, H22 2.061, N25 2.748, H26 2.069
C21: C27 2.624, C28 2.622, H32 2.041
S24: C6 3.239, C30 3.256
N25: C18 2.395, C19 2.748
C27: H2 2.043, C13 2.633, C21 2.624
C28: C9 2.623, Cl14 3.275, C21 2.622
C30: C5 2.581, C16 2.840, S24 3.256

Double bond: C18=N25
Aromatic bonds: C1:C9, C1:C13, C5:C10, C5:C30, C6:C10, C6:S24, C9:C28, C13:C27, C21:C27, C21:C28, S24:C30

C18=N25 E: O8 and C19 on opposite sides

SMILES: CO/C(Cc1cccs1)=N/Cc1ccc(Cl)cc1

Atoms in the order of the SMILES: C3, O8, C18, C16, C30, C5, C10, C6, S24, N25, C19, C13, C27, C21, C28, Cl14, C9, C1

---

H1: at (-1.354, 2.333, -5.307)
H2: at (-2.536, -1.139, -1.616)
H3: at (0.004, 1.380, 4.530)
C4: at (-5.327, -4.073, 4.601)
C5: at (-2.051, -6.796, 3.015)
H6: at (-4.365, -0.143, 4.896)
H7: at (2.399, 7.603, -2.066)
C8: at (2.516, 6.033, -3.390)
O9: at (5.128, 5.594, -3.752)
H10: at (1.454, -4.980, 2.079)
H11: at (-7.223, -3.807, 5.311)
H12: at (4.744, 4.350, -7.445)
H13: at (4.871, 1.923, -5.127)
C14: at (-0.447, -4.726, 2.790)
H15: at (1.626, 6.597, -5.173)
O16: at (1.622, 3.110, 0.041)
C17: at (0.445, -0.067, 3.126)
C18: at (-1.230, 0.415, -1.500)
H19: at (7.638, 3.676, -5.877)
C20: at (5.602, 3.783, -5.649)
C21: at (0.181, 1.038, 0.549)
C22: at (-0.613, 2.225, -3.415)
C23: at (-4.497, -6.472, 3.918)
H24: at (2.412, -0.610, 3.427)
C25: at (-3.714, -2.010, 4.372)
H26: at (-1.391, -8.656, 2.487)
C27: at (-1.262, -2.314, 3.465)
C28: at (1.119, 3.815, -2.391)
H29: at (-5.746, -8.079, 4.095)

Bonds of each atom but hydrogen, with their lengths:
C4: H11 2.042, C23 2.629, C25 2.629
C5: C14 2.628, C23 2.627, H26 2.043
C8: H7 2.057, O9 2.673, H15 2.071, C28 2.805
O9: C8 2.673, C20 2.665
C14: C5 2.628, H10 2.045, C27 2.634
O16: C21 2.574, C28 2.582
C17: H3 2.064, C21 2.816, H24 2.063, C27 2.842
C18: H2 2.033, C21 2.565, C22 2.706
C20: O9 2.665, H12 2.070, H13 2.066, H19 2.052
C21: O16 2.574, C17 2.816, C18 2.565
C22: H1 2.035, C18 2.706, C28 2.564
C23: C4 2.629, C5 2.627, H29 2.043
C25: C4 2.629, H6 2.045, C27 2.632
C27: C14 2.634, C17 2.842, C25 2.632
C28: C8 2.805, O16 2.582, C22 2.564

Aromatic bonds: C4:C23, C4:C25, C5:C14, C5:C23, C14:C27, O16:C21, O16:C28, C18:C21, C18:C22, C22:C28, C25:C27

SMILES: COCc1ccc(Cc2ccccc2)o1

Atoms in the order of the SMILES: C20, O9, C8, C28, C22, C18, C21, C17, C27, C25, C4, C23, C5, C14, O16